# Computed bond lengths and angles of Nc1ccc(NC(=O)O)cc1 (isolated molecules, atoms numbered as in the SMILES, hydrogens last)

| bond | length (Å) |
| --- | --- |
| N1-C2 | 1.401 |
| C2:C3 | 1.393 |
| C3:C4 | 1.390 |
| C4:C5 | 1.393 |
| C5-N6 | 1.409 |
| N6-C7 | 1.354 |
| C7=O8 | 1.208 |
| C7-O9 | 1.359 |
| C5:C10 | 1.393 |
| C10:C11 | 1.386 |
| C11:C2 | 1.395 |

| angle | value (degrees) |
| --- | --- |
| N1-C2-C3 | 121.0 |
| N1-C2-C11 | 120.7 |
| C3-C2-C11 | 118.2 |
| C2-C3-C4 | 121.6 |
| C3-C4-C5 | 119.7 |
| C4-C5-N6 | 123.6 |
| C4-C5-C10 | 119.1 |
| N6-C5-C10 | 117.3 |
| C5-N6-C7 | 127.6 |
| N6-C7-O8 | 127.7 |
| N6-C7-O9 | 109.3 |
| O8-C7-O9 | 123.0 |
| C5-C10-C11 | 120.9 |
| C10-C11-C2 | 120.5 |